# Molecules in contact (computed, gas phase, best geometry found, against the relaxed molecules far apart, from a machine-learned potential, ±0.1 kcal/mol)

pair,energy gained on contact (kcal/mol),closest contact
CCC(=O)F with CBr,4.1,O···H 2.37 Å
N#CCC(N)=O with C#N,6.2,H···N 2.30 Å
NS(=O)(=O)CBr with Nc1ccccc1,10.0,H···N 2.05 Å

15
CCC(=O)F and CBr, energy gained on contact 4.1 kcal/mol
C 1.349 0.410 1.236
C 1.546 0.714 -0.237
C 0.990 -0.355 -1.120
O 0.490 -1.387 -0.820
F 1.131 -0.027 -2.422
H 1.776 1.206 1.841
H 0.289 0.332 1.470
H 1.827 -0.528 1.509
H 2.600 0.821 -0.495
H 1.063 1.647 -0.527
C -2.659 -0.751 -0.044
Br -2.188 1.078 -0.483
H -3.563 -0.990 -0.589
H -2.822 -0.795 1.026
H -1.829 -1.376 -0.346

13
N#CCC(N)=O and C#N, energy gained on contact 6.2 kcal/mol
N -1.429 -1.839 -2.609
C -1.567 -1.344 -1.574
C -1.654 -0.691 -0.273
C -0.364 -0.016 0.197
N 0.700 -0.107 -0.618
O -0.366 0.559 1.270
H -1.933 -1.419 0.487
H -2.430 0.071 -0.294
H 1.566 0.325 -0.336
H 0.651 -0.593 -1.495
C 2.266 1.697 1.777
N 3.051 1.512 0.952
H 1.510 1.844 2.514

24
NS(=O)(=O)CBr and Nc1ccccc1, energy gained on contact 10.0 kcal/mol
N -0.069 2.107 1.383
S 0.246 2.543 -0.156
O 1.495 1.989 -0.569
O -0.022 3.938 -0.275
C -1.052 1.645 -0.982
Br -0.895 1.815 -2.888
H -0.147 2.912 1.985
H 0.549 1.364 1.712
H -0.969 0.594 -0.724
H -2.001 2.067 -0.669
N 1.562 -0.418 1.634
C 0.746 -1.091 0.697
C 1.090 -1.125 -0.653
C 0.230 -1.707 -1.577
C -0.977 -2.263 -1.167
C -1.316 -2.234 0.182
C -0.465 -1.647 1.110
H 1.639 -0.911 2.510
H 2.480 -0.215 1.269
H 2.013 -0.669 -0.982
H 0.505 -1.715 -2.622
H -1.645 -2.711 -1.888
H -2.251 -2.662 0.515
H -0.744 -1.606 2.155